Computed geometry and vibrations (gas phase, Å, at the energy minimum):

CC(=O)N[C@H]1CC[C@@H](S)[C@H](C2CC2)C1, C11H19NOS

33
CC(=O)N[C@H]1CC[C@@H](S)[C@H](C2CC2)C1 C11H19NOS
H -1.8115 0.7059 -1.9439
H -1.2457 1.3579 0.3719
H 0.7845 -0.0319 0.7108
C 0.6243 -0.2498 3.3807
H 1.0603 -3.9247 0.6700
H -1.1660 -2.3570 0.6712
C -0.9099 -1.2507 -1.8535
H -2.2374 -0.0914 0.2956
H 1.7559 3.7699 -1.8562
H -0.6712 -1.3148 -2.9165
H 0.1039 -3.0816 -1.3326
H -0.8250 1.3930 3.7922
H 0.3495 1.7460 2.4477
H 1.6325 -0.3287 3.0018
C -0.4953 -0.2980 2.3799
C -0.2076 -0.4568 0.9088
C 1.5861 2.8338 -2.3792
H -1.4100 -0.7750 2.7129
H 1.1260 -1.6691 -1.2053
H -1.8967 -1.6982 -1.7184
S 1.0508 -2.8356 1.4482
H 1.0626 0.3812 -1.9841
C -0.1465 0.9992 3.0517
C -1.2412 0.3081 0.0803
C 0.1094 -2.0334 -1.0284
C -0.9933 0.2082 -1.4235
H 1.5253 3.0479 -3.4451
C -0.1843 -1.9220 0.4634
O -0.7079 2.9582 -1.7037
H 0.4640 -0.7139 4.3417
C 0.2660 2.2584 -1.9252
N 0.2258 0.9059 -1.8079
H 2.4222 2.1591 -2.2056

Vibrational wavenumbers, cm⁻¹: 34, 46, 52, 57, 97, 133, 140, 169, 213, 238, 245, 263, 299, 334, 372, 385, 418, 440, 452, 468, 494, 619, 627, 690, 759, 788, 810, 831, 861, 882, 896, 918, 939, 948, 969, 981, 1003, 1020, 1052, 1054, 1060, 1075, 1080, 1108, 1122, 1134, 1135, 1182, 1199, 1201, 1226, 1233, 1243, 1270, 1281, 1310, 1317, 1352, 1363, 1376, 1379, 1386, 1400, 1412, 1434, 1474, 1477, 1484, 1493, 1496, 1499, 1518, 1544, 1743, 2694, 3000, 3020, 3024, 3034, 3038, 3055, 3072, 3078, 3087, 3103, 3132, 3139, 3140, 3148, 3160, 3228, 3241, 3656
Zero-point energy: 7.814 eV
Entropy at 298.15 K (vibrations below 60 cm^-1 counted as 60): 519.5 J/(mol K)
Rotational constants (GHz): 0.836, 0.401, 0.326

CC(=O)N[C@H]1CC[C@@H](S)[C@@H](C2CC2)C1, C11H19NOS

33
CC(=O)N[C@H]1CC[C@@H](S)[C@@H](C2CC2)C1 C11H19NOS
H -2.4615 -0.2381 0.6822
H -1.7065 4.0957 2.1523
C 2.5747 -0.6436 -2.2520
C 2.0369 -2.0260 -2.5130
H 2.2595 -2.7918 -1.7834
C -0.6155 -1.9706 -0.5592
H 0.9102 1.1370 -0.3244
H -0.1102 4.7891 1.8008
H -0.7096 0.8049 -0.9448
N -0.9182 1.7537 1.5710
H 3.1525 -0.4928 -1.3516
H 0.4636 -0.5139 -2.8578
O 1.1340 2.4406 2.2210
H -1.9611 -0.5863 2.3337
H 0.3316 0.1600 1.8376
C -0.6426 4.0315 2.3710
H -0.2291 -2.9645 -0.7832
H -1.9862 -2.6679 0.9560
C -0.0487 2.6825 2.0473
H 1.9983 -2.3706 -3.5350
H -1.8585 2.0355 1.3590
C 1.1096 -0.9216 -2.0907
H -0.4807 4.2348 3.4269
H -0.3688 -2.2915 1.5335
H 2.8940 -0.0587 -3.1007
S -2.0169 -1.6953 -1.7047
C -1.1668 -1.9549 0.8657
H 1.3048 -1.2804 -0.0208
C 0.5153 -0.9458 -0.7081
H -1.3788 -2.0674 -2.8187
C -0.4776 0.4348 1.1577
C -1.6171 -0.5633 1.2990
C 0.0694 0.4449 -0.2666

Vibrational wavenumbers, cm⁻¹: 32, 45, 52, 65, 76, 120, 138, 150, 203, 224, 259, 274, 308, 342, 360, 389, 408, 443, 479, 504, 530, 591, 631, 650, 720, 780, 808, 835, 845, 877, 908, 924, 932, 953, 975, 980, 1009, 1013, 1049, 1059, 1069, 1077, 1102, 1107, 1130, 1146, 1158, 1181, 1202, 1207, 1224, 1233, 1253, 1267, 1286, 1308, 1326, 1337, 1343, 1370, 1383, 1395, 1403, 1417, 1436, 1474, 1480, 1486, 1490, 1494, 1503, 1518, 1548, 1742, 2712, 2979, 3016, 3030, 3031, 3057, 3058, 3075, 3084, 3090, 3095, 3138, 3143, 3144, 3146, 3157, 3224, 3238, 3644
Zero-point energy: 7.817 eV
Entropy at 298.15 K (vibrations below 60 cm^-1 counted as 60): 523.0 J/(mol K)
Rotational constants (GHz): 0.868, 0.363, 0.290